# Calculated conformers (gas phase, atoms numbered as in the SMILES, hydrogens last, from a machine-learned potential, ±0.004 eV)

## N#Cc1ccc(COC(=O)/C=C/Br)cc1

conformer: shape | energy above the lowest (eV)
- 1: C5-C6-C7-O8 -83°; C6-C7-O8-C9 -85°; C7-O8-C9-O10 -1°; O8-C9-C11-C12 180° | 0.000
- 2: C5-C6-C7-O8 99°; C6-C7-O8-C9 -84°; C7-O8-C9-O10 -2°; O8-C9-C11-C12 -2° | 0.019
- 3: C5-C6-C7-O8 -83°; C6-C7-O8-C9 -85°; C7-O8-C9-O10 -3°; O8-C9-C11-C12 -2° | 0.019
- 4: C5-C6-C7-O8 -90°; C6-C7-O8-C9 179°; C7-O8-C9-O10 0°; O8-C9-C11-C12 180° | 0.038
- 5: C5-C6-C7-O8 -90°; C6-C7-O8-C9 180°; C7-O8-C9-O10 0°; O8-C9-C11-C12 0° | 0.051

## N#Cc1ccc(COC(=O)/C=C\Br)cc1

- 1: C5-C6-C7-O8 -95°; C6-C7-O8-C9 86°; C7-O8-C9-O10 0°; O8-C9-C11-C12 -176° | 0.000
- 2: C5-C6-C7-O8 -76°; C6-C7-O8-C9 -81°; C7-O8-C9-O10 -2°; O8-C9-C11-C12 2° | 0.032
- 3: C5-C6-C7-O8 -90°; C6-C7-O8-C9 179°; C7-O8-C9-O10 0°; O8-C9-C11-C12 180° | 0.038
- 4: C5-C6-C7-O8 155°; C6-C7-O8-C9 178°; C7-O8-C9-O10 0°; O8-C9-C11-C12 -6° | 0.046

## N#Cc1ccc(COC(=O)/C=C\F)cc1

- 1: C5-C6-C7-O8 -102°; C6-C7-O8-C9 83°; C7-O8-C9-O10 2°; O8-C9-C11-C12 3° | 0.000
- 2: C5-C6-C7-O8 85°; C6-C7-O8-C9 86°; C7-O8-C9-O10 1°; O8-C9-C11-C12 -180° | 0.002
- 3: C5-C6-C7-O8 -177°; C6-C7-O8-C9 -176°; C7-O8-C9-O10 -1°; O8-C9-C11-C12 0° | 0.009

## N#Cc1ccc(COC(=O)/C=C/[N+](=O)[O-])cc1

- 1: C5-C6-C7-O8 -99°; C6-C7-O8-C9 84°; C7-O8-C9-O10 2°; O8-C9-C11-C12 -178°; C11-C12-N13-O14 -179° | 0.000
- 2: C5-C6-C7-O8 -82°; C6-C7-O8-C9 -84°; C7-O8-C9-O10 -2°; O8-C9-C11-C12 -2°; C11-C12-N13-O14 180° | 0.020
- 3: C5-C6-C7-O8 -89°; C6-C7-O8-C9 -180°; C7-O8-C9-O10 0°; O8-C9-C11-C12 -179°; C11-C12-N13-O14 -179° | 0.038
- 4: C5-C6-C7-O8 42°; C6-C7-O8-C9 180°; C7-O8-C9-O10 0°; O8-C9-C11-C12 -179°; C11-C12-N13-O14 1° | 0.040
- 5: C5-C6-C7-O8 -76°; C6-C7-O8-C9 180°; C7-O8-C9-O10 0°; O8-C9-C11-C12 1°; C11-C12-N13-O14 1° | 0.054

## N#Cc1ccc(COC(=O)/C=C\[N+](=O)[O-])cc1

- 1: C5-C6-C7-O8 78°; C6-C7-O8-C9 81°; C7-O8-C9-O10 7°; O8-C9-C11-C12 79°; C11-C12-N13-O14 -169° | 0.000
- 2: C5-C6-C7-O8 -121°; C6-C7-O8-C9 -165°; C7-O8-C9-O10 -9°; O8-C9-C11-C12 -65°; C11-C12-N13-O14 -24° | 0.013
- 3: C5-C6-C7-O8 -95°; C6-C7-O8-C9 88°; C7-O8-C9-O10 -6°; O8-C9-C11-C12 -82°; C11-C12-N13-O14 173° | 0.017

## NC(=O)/C=C\C(=O)OCCO

- 1: H12-N1-C2-O3 170°; N1-C2-C4-C5 149°; C4-C5-C6-O7 129°; C5-C6-O8-C9 176°; C6-O8-C9-C10 -80°; hydrogen bond O11-H···O3 1.90 Å | 0.000
- 2: H12-N1-C2-O3 -180°; N1-C2-C4-C5 -5°; C4-C5-C6-O7 5°; C5-C6-O8-C9 -180°; C6-O8-C9-C10 -87°; hydrogen bond N1-H···O7 1.81 Å | 0.043
- 3: H12-N1-C2-O3 175°; N1-C2-C4-C5 11°; C4-C5-C6-O7 -8°; C5-C6-O8-C9 -176°; C6-O8-C9-C10 -73°; hydrogen bond N1-H···O7 1.83 Å; hydrogen bond O11-H···O7 1.96 Å | 0.046
- 4: H12-N1-C2-O3 -8°; N1-C2-C4-C5 -55°; C4-C5-C6-O7 142°; C5-C6-O8-C9 172°; C6-O8-C9-C10 -88°; hydrogen bond N1-H···O11 2.16 Å; hydrogen bond O11-H···O7 2.29 Å | 0.076
- 5: H12-N1-C2-O3 -1°; N1-C2-C4-C5 -1°; C4-C5-C6-O7 0°; C5-C6-O8-C9 -180°; C6-O8-C9-C10 -82°; hydrogen bond N1-H···O7 1.80 Å | 0.077